Electron affinities of radicals (calculated, isolated molecules, 298.15 K, machine-learned potential, ±0.5 kcal/mol)

radical: anion | electron affinity (kcal/mol)
[O]CC1CC(F)CCN1: [O-]CC1CC(F)CCN1 | 51.8
OCC1CC(F)CC[N]1: OCC1CC(F)CC[N-]1 | 36.9
[O]CC1CC(NCSc2nnns2)CCO1: [O-]CC1CC(NCSc2nnns2)CCO1 | 53.5
[O]CC1CC2CC2C1: [O-]CC1CC2CC2C1 | 43.1
[O]CC1CC2CCCC12: [O-]CC1CC2CCCC12 | 45.5
[O]CC1CC2CCNC2N1: [O-]CC1CC2CCNC2N1 | 46.2
OCC1CC2CCNC2[N]1: OCC1CC2CCNC2[N-]1 | 36.4